Electron affinities of radicals (calculated, gas phase, 298.15 K, ±2 kJ/mol)

radical: anion | electron affinity (kJ/mol)
N#CC=CCC[NH]: N#CC=CCC[NH-] | 126
[CH2]S(=O)C1CCCC1=O: [CH2-]S(=O)C1CCCC1=O | 199
CS(=O)C1CC[CH]C1=O: CS(=O)C1CC[CH-]C1=O | 224
CS(=O)[C]1CCCC1=O: CS(=O)[C-]1CCCC1=O | 234